## Effects of one substituent, computed (gas phase, 298.15 K, from a machine-learned potential, ±2 kJ/mol)

### Bond dissociation enthalpy

{"substituent": "bromo", "molecule": "O=C(CCl)Nc1cccc(Br)c1", "product": "[NH]C(=O)CCl + Brc1c[c]ccc1", "bond_dissociation_enthalpy_kj_per_mol": 472}
{"substituent": "chloro", "molecule": "O=C(CCl)Nc1cccc(Cl)c1", "product": "[NH]C(=O)CCl + Clc1c[c]ccc1", "bond_dissociation_enthalpy_kj_per_mol": 473}
{"substituent": "methyl", "molecule": "Cc1cccc(NC(=O)CCl)c1", "product": "Cc1c[c]ccc1 + [NH]C(=O)CCl", "bond_dissociation_enthalpy_kj_per_mol": 474}
{"substituent": "fluoro", "molecule": "O=C(CCl)Nc1cccc(F)c1", "product": "[NH]C(=O)CCl + Fc1c[c]ccc1", "bond_dissociation_enthalpy_kj_per_mol": 474}
{"substituent": "ethyl", "molecule": "CCc1cccc(NC(=O)CCl)c1", "product": "CCc1c[c]ccc1 + [NH]C(=O)CCl", "bond_dissociation_enthalpy_kj_per_mol": 474}
{"substituent": "cyano", "molecule": "N#Cc1cccc(NC(=O)CCl)c1", "product": "N#Cc1c[c]ccc1 + [NH]C(=O)CCl", "bond_dissociation_enthalpy_kj_per_mol": 474}
{"substituent": "hydroxymethyl", "molecule": "O=C(CCl)Nc1cccc(CO)c1", "product": "[NH]C(=O)CCl + OCc1c[c]ccc1", "bond_dissociation_enthalpy_kj_per_mol": 474}
{"substituent": "benzyl", "molecule": "O=C(CCl)Nc1cccc(Cc2ccccc2)c1", "product": "[NH]C(=O)CCl + [c]1cccc(Cc2ccccc2)c1", "bond_dissociation_enthalpy_kj_per_mol": 474}
{"substituent": "mercapto", "molecule": "O=C(CCl)Nc1cccc(S)c1", "product": "[NH]C(=O)CCl + Sc1c[c]ccc1", "bond_dissociation_enthalpy_kj_per_mol": 474}
{"substituent": "trifluoromethyl", "molecule": "O=C(CCl)Nc1cccc(C(F)(F)F)c1", "product": "[NH]C(=O)CCl + FC(F)(F)c1c[c]ccc1", "bond_dissociation_enthalpy_kj_per_mol": 474}
{"substituent": "isopropyl", "molecule": "CC(C)c1cccc(NC(=O)CCl)c1", "product": "CC(C)c1c[c]ccc1 + [NH]C(=O)CCl", "bond_dissociation_enthalpy_kj_per_mol": 474}
{"substituent": "formyl", "molecule": "O=Cc1cccc(NC(=O)CCl)c1", "product": "O=Cc1c[c]ccc1 + [NH]C(=O)CCl", "bond_dissociation_enthalpy_kj_per_mol": 475}
{"substituent": "nitro", "molecule": "O=C(CCl)Nc1cccc([N+](=O)[O-])c1", "product": "[NH]C(=O)CCl + O=[N+]([O-])c1c[c]ccc1", "bond_dissociation_enthalpy_kj_per_mol": 475}
{"substituent": "acetyl", "molecule": "CC(=O)c1cccc(NC(=O)CCl)c1", "product": "CC(=O)c1c[c]ccc1 + [NH]C(=O)CCl", "bond_dissociation_enthalpy_kj_per_mol": 475}
{"substituent": "carboxy", "molecule": "O=C(CCl)Nc1cccc(C(=O)O)c1", "product": "[NH]C(=O)CCl + O=C(O)c1c[c]ccc1", "bond_dissociation_enthalpy_kj_per_mol": 475}
{"substituent": "aminomethyl", "molecule": "NCc1cccc(NC(=O)CCl)c1", "product": "NCc1c[c]ccc1 + [NH]C(=O)CCl", "bond_dissociation_enthalpy_kj_per_mol": 475}
{"substituent": "cyclopropyl", "molecule": "O=C(CCl)Nc1cccc(C2CC2)c1", "product": "[NH]C(=O)CCl + [c]1cccc(C2CC2)c1", "bond_dissociation_enthalpy_kj_per_mol": 475}
{"substituent": "methoxy", "molecule": "COc1cccc(NC(=O)CCl)c1", "product": "COc1c[c]ccc1 + [NH]C(=O)CCl", "bond_dissociation_enthalpy_kj_per_mol": 476}
{"substituent": "carbamoyl", "molecule": "NC(=O)c1cccc(NC(=O)CCl)c1", "product": "NC(=O)c1c[c]ccc1 + [NH]C(=O)CCl", "bond_dissociation_enthalpy_kj_per_mol": 477}
{"substituent": "acetamido", "molecule": "CC(=O)Nc1cccc(NC(=O)CCl)c1", "product": "CC(=O)Nc1c[c]ccc1 + [NH]C(=O)CCl", "bond_dissociation_enthalpy_kj_per_mol": 477}

{"substituent": "cyano", "molecule": "N#CCC#COc1ccccc1", "product": "[CH2]C#N + [C]#COc1ccccc1", "bond_dissociation_enthalpy_kj_per_mol": 446}
{"substituent": "acetoxy", "molecule": "CC(=O)OCC#COc1ccccc1", "product": "[CH2]OC(C)=O + [C]#COc1ccccc1", "bond_dissociation_enthalpy_kj_per_mol": 482}
{"substituent": "fluoromethyl", "molecule": "FCCC#COc1ccccc1", "product": "[CH2]CF + [C]#COc1ccccc1", "bond_dissociation_enthalpy_kj_per_mol": 491}
{"substituent": "H", "molecule": "CC#COc1ccccc1", "product": "[CH3] + [C]#COc1ccccc1", "bond_dissociation_enthalpy_kj_per_mol": 492}
{"substituent": "propargyl", "molecule": "C#CCCC#COc1ccccc1", "product": "C#CC[CH2] + [C]#COc1ccccc1", "bond_dissociation_enthalpy_kj_per_mol": 494}
{"substituent": "difluoromethyl", "molecule": "FC(F)CC#COc1ccccc1", "product": "[CH2]C(F)F + [C]#COc1ccccc1", "bond_dissociation_enthalpy_kj_per_mol": 496}
{"substituent": "methylsulfonyl", "molecule": "CS(=O)(=O)CC#COc1ccccc1", "product": "[CH2]S(C)(=O)=O + [C]#COc1ccccc1", "bond_dissociation_enthalpy_kj_per_mol": 502}

### Proton affinity

{"substituent": "nitro", "molecule": "O=C(OC[N+](=O)[O-])C(O)Cl", "product": "O=[N+]([O-])COC(=[OH+])C(O)Cl", "proton_affinity_kj_per_mol": 755}
{"substituent": "chloro", "molecule": "O=C(OCCl)C(O)Cl", "product": "OC(Cl)C(=[OH+])OCCl", "proton_affinity_kj_per_mol": 779}
{"substituent": "bromo", "molecule": "O=C(OCBr)C(O)Cl", "product": "OC(Cl)C(=[OH+])OCBr", "proton_affinity_kj_per_mol": 781}
{"substituent": "hydroxy", "molecule": "O=C(OCO)C(O)Cl", "product": "OCOC(=[OH+])C(O)Cl", "proton_affinity_kj_per_mol": 798}
{"substituent": "mercapto", "molecule": "O=C(OCS)C(O)Cl", "product": "OC(Cl)C(=[OH+])OCS", "proton_affinity_kj_per_mol": 798}
{"substituent": "formyl", "molecule": "O=CCOC(=O)C(O)Cl", "product": "O=CCOC(=[OH+])C(O)Cl", "proton_affinity_kj_per_mol": 800}
{"substituent": "H", "molecule": "COC(=O)C(O)Cl", "product": "COC(=[OH+])C(O)Cl", "proton_affinity_kj_per_mol": 800}
{"substituent": "ethynyl", "molecule": "C#CCOC(=O)C(O)Cl", "product": "C#CCOC(=[OH+])C(O)Cl", "proton_affinity_kj_per_mol": 801}
{"substituent": "methoxycarbonyl", "molecule": "COC(=O)COC(=O)C(O)Cl", "product": "COC(=O)COC(=[OH+])C(O)Cl", "proton_affinity_kj_per_mol": 810}
{"substituent": "methyl", "molecule": "CCOC(=O)C(O)Cl", "product": "CCOC(=[OH+])C(O)Cl", "proton_affinity_kj_per_mol": 813}
{"substituent": "acetyl", "molecule": "CC(=O)COC(=O)C(O)Cl", "product": "CC(=O)COC(=[OH+])C(O)Cl", "proton_affinity_kj_per_mol": 814}
{"substituent": "ethyl", "molecule": "CCCOC(=O)C(O)Cl", "product": "CCCOC(=[OH+])C(O)Cl", "proton_affinity_kj_per_mol": 815}
{"substituent": "methoxy", "molecule": "COCOC(=O)C(O)Cl", "product": "COCOC(=[OH+])C(O)Cl", "proton_affinity_kj_per_mol": 816}
{"substituent": "methylthio", "molecule": "CSCOC(=O)C(O)Cl", "product": "CSCOC(=[OH+])C(O)Cl", "proton_affinity_kj_per_mol": 817}
{"substituent": "isopropyl", "molecule": "CC(C)COC(=O)C(O)Cl", "product": "CC(C)COC(=[OH+])C(O)Cl", "proton_affinity_kj_per_mol": 817}
{"substituent": "acetoxy", "molecule": "CC(=O)OCOC(=O)C(O)Cl", "product": "CC(=O)OCOC(=[OH+])C(O)Cl", "proton_affinity_kj_per_mol": 821}
{"substituent": "tert-butyl", "molecule": "CC(C)(C)COC(=O)C(O)Cl", "product": "CC(C)(C)COC(=[OH+])C(O)Cl", "proton_affinity_kj_per_mol": 821}
{"substituent": "cyclopropyl", "molecule": "O=C(OCC1CC1)C(O)Cl", "product": "OC(Cl)C(=[OH+])OCC1CC1", "proton_affinity_kj_per_mol": 821}
{"substituent": "hydroxymethyl", "molecule": "O=C(OCCO)C(O)Cl", "product": "OCCOC(=[OH+])C(O)Cl", "proton_affinity_kj_per_mol": 827}
{"substituent": "benzyl", "molecule": "O=C(OCCc1ccccc1)C(O)Cl", "product": "OC(Cl)C(=[OH+])OCCc1ccccc1", "proton_affinity_kj_per_mol": 832}